Distorted molecules, computed positions (Å), displacements from the relaxed shape (Å), forces (eV/Å, ±0.009) and work on the way back, half of force times distance (eV). Atoms in the order of the SMILES, hydrogens last

## CC(C)C[C@H](C)OS(=O)(=O)O

{"atoms": ["C", "C", "C", "C", "C", "C", "O", "S", "O", "O", "O", "H", "H", "H", "H", "H", "H", "H", "H", "H", "H", "H", "H", "H", "H"],
 "positions": [[-1.152, 1.854, 0.622], [0.186, 1.007, 1.045], [0.461, 1.394, 2.517], [0.08, -0.598, 0.966], [-0.348, -1.047, -0.454], [-0.599, -2.446, -0.574], [0.918, -0.776, -1.174], [0.85, -0.524, -2.71], [-0.032, -1.048, -3.346], [2.147, -0.242, -3.228], [0.398, 1.144, -2.572], [-0.957, 2.826, 0.837], [-1.868, 1.609, 1.226], [-1.454, 1.525, -0.315], [0.979, 1.131, 0.539], [-0.219, 0.929, 3.13], [0.695, 2.264, 2.602], [1.464, 0.711, 2.771], [-1.001, -0.862, 1.557], [0.854, -1.12, 1.407], [-1.112, -0.538, -0.9], [0.229, -2.984, -0.143], [-0.686, -2.964, -1.616], [-1.508, -2.815, 0.044], [1.151, 1.62, -2.473]],
 "displacements": [[-0.1, 0.111, -0.053], [0.009, 0.068, -0.041], [-0.103, 0.13, -0.006], [0.128, -0.034, 0.023], [-0.077, 0.014, 0.014], [-0.047, 0.098, -0.034], [-0.065, 0.015, 0.016], [-0.039, -0.164, -0.027], [0.092, 0.041, -0.002], [-0.074, 0.055, -0.078], [0.074, 0.027, 0.003], [-0.078, 0.018, 0.014], [0.044, 0.15, -0.058], [-0.141, -0.071, 0.058], [-0.033, -0.086, 0.102], [0.022, -0.058, -0.076], [-0.06, -0.066, -0.045], [0.003, -0.011, -0.053], [-0.078, -0.009, 0.022], [0.047, -0.014, 0.051], [-0.05, -0.04, 0.063], [-0.028, 0.117, -0.074], [-0.031, -0.1, -0.043], [-0.028, -0.053, 0.056], [0.087, -0.09, -0.073]],
 "forces": [[5.726, -3.167, -1.595], [-6.766, -1.925, 4.594], [2.313, -12.364, -2.955], [-7.589, 2.505, -0.232], [3.585, 0.363, 1.497], [-1.719, -5.303, -0.189], [0.303, -0.899, -1.306], [21.921, 19.499, 14.602], [-21.619, -13.856, -14.584], [0.468, -2.25, 0.575], [-4.451, -4.056, -0.457], [0.66, 3.041, -0.441], [-4.121, -1.833, 3.892], [-0.354, 0.517, -2.075], [5.511, 2.086, -4.179], [-1.942, -0.178, 1.583], [2.21, 10.205, 1.519], [-2.075, 1.917, -0.316], [2.938, 0.472, -0.903], [1.677, -1.06, 0.549], [-1.786, 2.138, -0.782], [0.427, -0.278, 0.349], [-0.136, 1.626, 1.523], [1.278, 0.91, -1.084], [3.54, 1.889, 0.414]],
 "work": [[0.42], [0.19], [0.914], [0.531], [0.125], [0.216], [0.027], [2.224], [1.264], [0.102], [0.22], [0.001], [0.341], [0.054], [0.394], [0.076], [0.437], [0.005], [0.127], [-0.061], [0.023], [0.035], [0.112], [0.072], [-0.054]]}

Sum of the work: 7.795 eV. Energy above the relaxed shape: 7.187 eV

## N#Cc1ccc(/C=C(\O)CB(O)O)cc1

{"atoms": ["N", "C", "C", "C", "C", "C", "C", "C", "O", "C", "B", "O", "O", "C", "C", "H", "H", "H", "H", "H", "H", "H", "H", "H", "H"],
 "positions": [[-5.51, 0.186, 2.773], [-4.434, 0.178, 2.355], [-3.114, 0.083, 1.972], [-2.203, 1.046, 2.343], [-0.908, 1.011, 1.796], [-0.387, -0.068, 1.063], [0.968, -0.14, 0.487], [1.336, -0.607, -0.726], [0.453, -0.926, -1.665], [2.721, -0.504, -1.184], [2.939, 0.381, -2.384], [2.056, 0.634, -3.412], [4.239, 1.015, -2.572], [-1.392, -1.041, 0.699], [-2.709, -1.072, 1.108], [-2.465, 1.907, 2.812], [-0.209, 1.869, 1.937], [1.638, 0.173, 1.186], [-0.449, -0.83, -1.405], [3.436, -0.232, -0.43], [2.967, -1.551, -1.552], [1.249, 0.217, -3.15], [4.188, 1.604, -3.386], [-1.001, -1.987, 0.3], [-3.33, -1.791, 0.962]],
 "displacements": [[0.032, -0.046, 0.007], [0.013, 0.016, -0.04], [-0.021, 0.007, 0.039], [-0.02, -0.047, 0.104], [-0.029, 0.001, 0.012], [0.058, 0.01, 0.05], [0.03, -0.02, -0.043], [0.014, -0.112, -0.025], [0.009, -0.044, 0.017], [-0.003, -0.01, 0.017], [-0.031, -0.081, 0.061], [0.031, -0.071, -0.021], [0.043, -0.022, -0.002], [-0.029, 0.062, -0.046], [-0.034, -0.045, -0.082], [0.042, -0.032, -0.014], [-0.029, 0.068, -0.078], [-0.074, -0.067, -0.008], [0.009, -0.052, -0.046], [0.029, 0.012, -0.038], [-0.005, -0.04, -0.027], [0.038, -0.013, 0.046], [-0.068, 0.041, -0.016], [0.034, 0.006, 0.076], [0.042, 0.034, -0.018]],
 "forces": [[-0.72, 0.13, 0.037], [-1.393, -0.155, 0.906], [1.8, -2.288, -2.127], [1.719, -1.756, -2.612], [1.826, 0.438, 0.237], [-2.661, -0.224, -1.299], [-2.255, -0.824, -0.389], [-0.484, 1.902, 2.445], [0.526, -0.88, -2.0], [0.308, -2.604, -0.323], [2.773, 2.843, -3.153], [0.852, -0.04, 0.992], [-2.376, -0.056, -0.812], [1.101, -1.566, 0.527], [3.995, 7.554, 3.007], [-1.022, 2.089, 1.598], [-0.788, -0.687, 0.239], [2.393, 0.796, 1.257], [-0.835, 0.159, 0.678], [0.004, -0.101, 0.573], [0.198, 0.964, 0.32], [-1.093, -0.395, -0.202], [0.059, -1.317, 1.618], [-0.202, 0.42, -0.346], [-3.727, -4.401, -1.174]],
 "work": [[0.014], [0.028], [0.068], [0.112], [0.025], [0.111], [0.017], [0.14], [-0.005], [-0.01], [0.254], [-0.004], [0.05], [0.077], [0.361], [0.066], [0.021], [0.12], [0.023], [0.011], [0.024], [0.023], [0.042], [0.015], [0.143]]}

Sum of the work: 1.728 eV. Energy above the relaxed shape: 1.706 eV

## C[C@H]1CC[C@H]1c1ccc(C(F)(F)F)cc1

{"atoms": ["C", "C", "C", "C", "C", "C", "C", "C", "C", "C", "F", "F", "F", "C", "C", "H", "H", "H", "H", "H", "H", "H", "H", "H", "H", "H", "H", "H"],
 "positions": [[-1.529, -0.977, 1.958], [-0.256, -1.847, 1.667], [-0.844, -3.146, 1.012], [-0.418, -2.613, -0.448], [0.304, -1.548, 0.266], [0.434, -0.172, -0.192], [-0.163, 0.166, -1.582], [0.023, 1.548, -1.882], [0.903, 2.453, -1.026], [1.043, 3.933, -1.574], [2.186, 4.069, -2.103], [1.094, 4.775, -0.508], [0.072, 4.338, -2.229], [1.406, 2.0, 0.093], [1.237, 0.71, 0.476], [-2.136, -0.636, 1.113], [-2.036, -1.172, 2.703], [-1.079, 0.201, 2.211], [0.334, -2.063, 2.432], [-1.967, -3.423, 1.188], [-0.306, -3.911, 1.038], [-1.478, -2.111, -0.804], [-0.231, -3.228, -1.241], [1.332, -2.059, 0.119], [-0.593, -0.382, -2.19], [-0.476, 1.835, -2.901], [2.067, 2.727, 0.744], [1.697, 0.381, 1.409]],
 "displacements": [[-0.096, -0.102, 0.021], [0.099, 0.03, 0.097], [0.082, 0.017, 0.083], [0.253, -0.067, 0.015], [-0.038, 0.044, 0.064], [-0.061, 0.005, 0.072], [-0.08, -0.114, -0.137], [-0.042, -0.055, -0.033], [0.111, -0.033, 0.037], [0.057, 0.028, -0.072], [0.047, 0.003, 0.068], [0.069, 0.027, -0.044], [0.064, 0.019, 0.087], [0.023, -0.046, -0.026], [0.003, -0.015, -0.032], [-0.014, 0.079, 0.007], [-0.025, 0.068, -0.083], [-0.069, 0.108, 0.007], [0.012, -0.038, 0.02], [-0.015, -0.001, 0.004], [-0.021, 0.114, -0.07], [0.072, -0.098, 0.018], [0.076, -0.03, 0.013], [0.008, 0.012, -0.095], [0.061, 0.019, -0.13], [-0.084, -0.112, -0.135], [0.122, -0.01, 0.014], [0.008, -0.005, -0.022]],
 "forces": [[7.813, 6.643, -6.23], [-5.717, -0.297, -4.513], [-4.966, 4.613, -1.842], [-8.403, 3.176, 2.086], [4.535, -1.268, 0.115], [-1.192, -0.077, -4.491], [6.4, 8.474, 9.395], [0.459, -0.571, -0.68], [-4.445, 0.773, -5.99], [0.887, -3.151, 6.492], [2.664, 0.45, -2.829], [-0.03, 0.321, 1.047], [-3.045, 0.929, -3.583], [3.308, 2.781, 3.039], [-0.548, -1.719, 1.379], [0.152, -1.021, -0.219], [-4.909, -2.55, 7.221], [-1.059, -2.98, -0.309], [2.594, -0.19, 3.353], [2.133, 0.644, -0.316], [4.491, -6.744, 1.603], [2.138, -0.955, 0.358], [1.7, -1.544, -1.653], [-0.497, 1.258, 1.186], [-4.201, -5.569, -5.183], [1.307, 0.186, 2.108], [-1.398, -1.58, -1.332], [-0.17, -0.034, -0.213]],
 "work": [[0.779], [0.506], [0.241], [1.154], [0.11], [0.126], [1.383], [-0.017], [0.37], [0.253], [0.033], [0.02], [0.244], [0.065], [0.01], [0.042], [0.325], [0.125], [-0.053], [0.017], [0.488], [-0.127], [-0.077], [0.051], [-0.156], [0.208], [0.087], [-0.002]]}

Sum of the work: 6.205 eV. Energy above the relaxed shape: 6.196 eV